**Computed bond dissociation enthalpies (isolated molecules, 298.15 K, machine-learned potential, ±0.5 kcal/mol)**

CC(=O)C=CC(C)=O

{"bond": "C-C", "radicals_formed": "[CH3] + CC(=O)C=C[C]=O", "bond_dissociation_enthalpy_kcal_per_mol": 85.8}
{"bond": "C-C", "radicals_formed": "C[C]=O + [CH]=CC(C)=O", "bond_dissociation_enthalpy_kcal_per_mol": 94.5}
{"bond": "C-H", "radicals_formed": "[CH2]C(=O)C=CC(C)=O + [H]", "bond_dissociation_enthalpy_kcal_per_mol": 96.1}
{"bond": "C-H", "radicals_formed": "CC(=O)[C]=CC(C)=O + [H]", "bond_dissociation_enthalpy_kcal_per_mol": 107.6}

CC(=O)C=CC(F)(F)F

{"bond": "C-C", "radicals_formed": "[CH3] + O=[C]C=CC(F)(F)F", "bond_dissociation_enthalpy_kcal_per_mol": 82.7}
{"bond": "C-H", "radicals_formed": "[CH2]C(=O)C=CC(F)(F)F + [H]", "bond_dissociation_enthalpy_kcal_per_mol": 95.4}
{"bond": "C-C", "radicals_formed": "C[C]=O + [CH]=CC(F)(F)F", "bond_dissociation_enthalpy_kcal_per_mol": 95.5}
{"bond": "C-C", "radicals_formed": "[CH]=CC(C)=O + F[C](F)F", "bond_dissociation_enthalpy_kcal_per_mol": 107.0}
{"bond": "C-F", "radicals_formed": "CC(=O)C=C[C](F)F + [F]", "bond_dissociation_enthalpy_kcal_per_mol": 109.5}
{"bond": "C-H", "radicals_formed": "CC(=O)[C]=CC(F)(F)F + [H]", "bond_dissociation_enthalpy_kcal_per_mol": 112.2}
{"bond": "C-H", "radicals_formed": "CC(=O)C=[C]C(F)(F)F + [H]", "bond_dissociation_enthalpy_kcal_per_mol": 113.0}

CC(=O)C=CNC(C)=O

{"bond": "C-C", "radicals_formed": "[CH3] + CC(=O)NC=C[C]=O", "bond_dissociation_enthalpy_kcal_per_mol": 87.4}
{"bond": "C-N", "radicals_formed": "CC(=O)C=C[NH] + C[C]=O", "bond_dissociation_enthalpy_kcal_per_mol": 88.2}
{"bond": "C-C", "radicals_formed": "CC(=O)C=CN[C]=O + [CH3]", "bond_dissociation_enthalpy_kcal_per_mol": 90.9}
{"bond": "C-H", "radicals_formed": "[CH2]C(=O)C=CNC(C)=O + [H]", "bond_dissociation_enthalpy_kcal_per_mol": 95.9}
{"bond": "C-H", "radicals_formed": "[CH2]C(=O)NC=CC(C)=O + [H]", "bond_dissociation_enthalpy_kcal_per_mol": 97.7}
{"bond": "N-H", "radicals_formed": "CC(=O)C=C[N]C(C)=O + [H]", "bond_dissociation_enthalpy_kcal_per_mol": 102.0}
{"bond": "C-C", "radicals_formed": "C[C]=O + [CH]=CNC(C)=O", "bond_dissociation_enthalpy_kcal_per_mol": 104.6}
{"bond": "C-H", "radicals_formed": "CC(=O)C=[C]NC(C)=O + [H]", "bond_dissociation_enthalpy_kcal_per_mol": 112.5}
{"bond": "C-H", "radicals_formed": "CC(=O)[C]=CNC(C)=O + [H]", "bond_dissociation_enthalpy_kcal_per_mol": 114.4}
{"bond": "C-N", "radicals_formed": "[CH]=CC(C)=O + CC([NH])=O", "bond_dissociation_enthalpy_kcal_per_mol": 117.4}

CC(=O)C=COC(F)(F)F

{"bond": "C-O", "radicals_formed": "CC(=O)C=C[O] + F[C](F)F", "bond_dissociation_enthalpy_kcal_per_mol": 79.5}
{"bond": "C-C", "radicals_formed": "[CH3] + O=[C]C=COC(F)(F)F", "bond_dissociation_enthalpy_kcal_per_mol": 84.5}
{"bond": "C-H", "radicals_formed": "[CH2]C(=O)C=COC(F)(F)F + [H]", "bond_dissociation_enthalpy_kcal_per_mol": 96.0}
{"bond": "C-C", "radicals_formed": "C[C]=O + [CH]=COC(F)(F)F", "bond_dissociation_enthalpy_kcal_per_mol": 99.1}
{"bond": "C-O", "radicals_formed": "[CH]=CC(C)=O + [O]C(F)(F)F", "bond_dissociation_enthalpy_kcal_per_mol": 109.2}
{"bond": "C-H", "radicals_formed": "CC(=O)C=[C]OC(F)(F)F + [H]", "bond_dissociation_enthalpy_kcal_per_mol": 112.6}
{"bond": "C-H", "radicals_formed": "CC(=O)[C]=COC(F)(F)F + [H]", "bond_dissociation_enthalpy_kcal_per_mol": 114.0}
{"bond": "C-F", "radicals_formed": "CC(=O)C=CO[C](F)F + [F]", "bond_dissociation_enthalpy_kcal_per_mol": 128.2}

CC(=O)C=CP(C)C

{"bond": "C-P", "radicals_formed": "C[P]C=CC(C)=O + [CH3]", "bond_dissociation_enthalpy_kcal_per_mol": 69.4}
{"bond": "C-C", "radicals_formed": "[CH3] + CP(C)C=C[C]=O", "bond_dissociation_enthalpy_kcal_per_mol": 84.3}
{"bond": "C-P", "radicals_formed": "[CH]=CC(C)=O + C[P]C", "bond_dissociation_enthalpy_kcal_per_mol": 84.6}
{"bond": "C-C", "radicals_formed": "C[C]=O + [CH]=CP(C)C", "bond_dissociation_enthalpy_kcal_per_mol": 94.9}
{"bond": "C-H", "radicals_formed": "[CH2]C(=O)C=CP(C)C + [H]", "bond_dissociation_enthalpy_kcal_per_mol": 96.1}
{"bond": "C-H", "radicals_formed": "[CH2]P(C)C=CC(C)=O + [H]", "bond_dissociation_enthalpy_kcal_per_mol": 97.7}
{"bond": "C-H", "radicals_formed": "CC(=O)C=[C]P(C)C + [H]", "bond_dissociation_enthalpy_kcal_per_mol": 102.6}
{"bond": "C-H", "radicals_formed": "CC(=O)[C]=CP(C)C + [H]", "bond_dissociation_enthalpy_kcal_per_mol": 105.8}

CC(=O)C=C[SiH3]

{"bond": "C-C", "radicals_formed": "[CH3] + O=[C]C=C[SiH3]", "bond_dissociation_enthalpy_kcal_per_mol": 85.6}
{"bond": "Si-H", "radicals_formed": "CC(=O)C=C[SiH2] + [H]", "bond_dissociation_enthalpy_kcal_per_mol": 90.5}
{"bond": "C-C", "radicals_formed": "C[C]=O + [CH]=C[SiH3]", "bond_dissociation_enthalpy_kcal_per_mol": 93.3}
{"bond": "C-H", "radicals_formed": "[CH2]C(=O)C=C[SiH3] + [H]", "bond_dissociation_enthalpy_kcal_per_mol": 95.8}
{"bond": "C-Si", "radicals_formed": "[CH]=CC(C)=O + [SiH3]", "bond_dissociation_enthalpy_kcal_per_mol": 97.1}
{"bond": "C-H", "radicals_formed": "CC(=O)C=[C][SiH3] + [H]", "bond_dissociation_enthalpy_kcal_per_mol": 103.3}
{"bond": "C-H", "radicals_formed": "CC(=O)[C]=C[SiH3] + [H]", "bond_dissociation_enthalpy_kcal_per_mol": 106.0}

CC(=O)C=C[Si](C)(C)C

{"bond": "C-C", "radicals_formed": "[CH3] + C[Si](C)(C)C=C[C]=O", "bond_dissociation_enthalpy_kcal_per_mol": 84.6}
{"bond": "C-Si", "radicals_formed": "CC(=O)C=C[Si](C)C + [CH3]", "bond_dissociation_enthalpy_kcal_per_mol": 90.6}
{"bond": "C-C", "radicals_formed": "C[C]=O + [CH]=C[Si](C)(C)C", "bond_dissociation_enthalpy_kcal_per_mol": 92.6}
{"bond": "C-H", "radicals_formed": "[CH2]C(=O)C=C[Si](C)(C)C + [H]", "bond_dissociation_enthalpy_kcal_per_mol": 96.8}
{"bond": "C-H", "radicals_formed": "[CH2][Si](C)(C)C=CC(C)=O + [H]", "bond_dissociation_enthalpy_kcal_per_mol": 101.6}
{"bond": "C-H", "radicals_formed": "CC(=O)C=[C][Si](C)(C)C + [H]", "bond_dissociation_enthalpy_kcal_per_mol": 101.6}
{"bond": "C-Si", "radicals_formed": "[CH]=CC(C)=O + C[Si](C)C", "bond_dissociation_enthalpy_kcal_per_mol": 101.8}
{"bond": "C-H", "radicals_formed": "CC(=O)[C]=C[Si](C)(C)C + [H]", "bond_dissociation_enthalpy_kcal_per_mol": 103.4}

CC(=O)C=Cc1ccc(C#N)cc1

{"bond": "C-C", "radicals_formed": "[CH3] + N#Cc1ccc(C=C[C]=O)cc1", "bond_dissociation_enthalpy_kcal_per_mol": 84.6}
{"bond": "C-H", "radicals_formed": "[CH2]C(=O)C=Cc1ccc(C#N)cc1 + [H]", "bond_dissociation_enthalpy_kcal_per_mol": 95.8}
{"bond": "C-C", "radicals_formed": "C[C]=O + [CH]=Cc1ccc(C#N)cc1", "bond_dissociation_enthalpy_kcal_per_mol": 95.9}
{"bond": "C-H", "radicals_formed": "CC(=O)C=[C]c1ccc(C#N)cc1 + [H]", "bond_dissociation_enthalpy_kcal_per_mol": 102.2}
{"bond": "C-H", "radicals_formed": "CC(=O)[C]=Cc1ccc(C#N)cc1 + [H]", "bond_dissociation_enthalpy_kcal_per_mol": 109.8}
{"bond": "C-H", "radicals_formed": "CC(=O)C=Cc1[c]cc(C#N)cc1 + [H]", "bond_dissociation_enthalpy_kcal_per_mol": 112.8}
{"bond": "C-H", "radicals_formed": "CC(=O)C=Cc1c[c]c(C#N)cc1 + [H]", "bond_dissociation_enthalpy_kcal_per_mol": 114.6}
{"bond": "C-C", "radicals_formed": "[CH]=CC(C)=O + N#Cc1cc[c]cc1", "bond_dissociation_enthalpy_kcal_per_mol": 116.8}
{"bond": "C-C", "radicals_formed": "CC(=O)C=Cc1cc[c]cc1 + [C]#N", "bond_dissociation_enthalpy_kcal_per_mol": 133.4}